## Calculated reaction energies (isolated molecules, 298.15 K, from a machine-learned potential, ±0.9 kcal/mol)

| reaction | reaction enthalpy (kcal/mol) | ΔG (kcal/mol) |
| --- | --- | --- |
| O=CC(C=Cc1ccc(Cl)cc1)CC(=O)O + C=CC=C (1,3-butadiene) -> O=CC(CC(=O)O)C1CC=CCC1c1ccc(Cl)cc1 | -36.2 | -20.3 |
| O=CC(C=Cc1cccs1)CCl + OO (hydrogen peroxide) -> O=C(O)C(C=Cc1cccs1)CCl + O (water) | -88.0 | -86.4 |